Vibrations (calculated, isolated molecules, harmonic)

C=C[C@H](O/C=C/CN)C(=C)C, C9H15NO

Vibrational wavenumbers, cm⁻¹: 45, 54, 74, 86, 122, 130, 182, 210, 244, 257, 284, 339, 360, 380, 412, 467, 518, 570, 650, 680, 730, 808, 852, 880, 926, 931, 943, 947, 963, 996, 1007, 1015, 1042, 1060, 1072, 1158, 1172, 1186, 1221, 1263, 1288, 1309, 1319, 1330, 1374, 1374, 1412, 1430, 1444, 1462, 1487, 1501, 1515, 1652, 1694, 1705, 1713, 2984, 3014, 3026, 3054, 3087, 3132, 3144, 3151, 3171, 3185, 3191, 3238, 3244, 3498, 3588
Zero-point energy: 141.5 kcal/mol
Entropy at 298.15 K (vibrations below 60 cm^-1 counted as 60): 473.0 J/(mol K)
Rotational constants (GHz): 1.704, 0.596, 0.522

C=C[C@H](O/C=C/CN)C(=O)OC, C8H13NO3

Vibrational wavenumbers, cm⁻¹: 39, 49, 62, 85, 118, 143, 151, 162, 200, 222, 253, 282, 307, 347, 364, 444, 472, 572, 598, 677, 702, 803, 819, 854, 881, 931, 954, 967, 990, 1005, 1022, 1049, 1068, 1146, 1162, 1174, 1186, 1220, 1234, 1294, 1302, 1321, 1330, 1332, 1368, 1378, 1429, 1448, 1480, 1498, 1506, 1516, 1652, 1694, 1712, 1792, 2988, 3032, 3066, 3066, 3150, 3164, 3183, 3184, 3185, 3196, 3261, 3498, 3588
Zero-point energy: 130.6 kcal/mol
Entropy at 298.15 K (vibrations below 60 cm^-1 counted as 60): 488.6 J/(mol K)
Rotational constants (GHz): 1.214, 0.628, 0.483

C=C[C@H](O/C=C/CN)C(C)C, C9H17NO

Vibrational wavenumbers, cm⁻¹: 44, 53, 74, 88, 114, 138, 197, 222, 230, 263, 266, 294, 327, 340, 401, 412, 448, 481, 519, 642, 686, 811, 853, 868, 909, 933, 936, 947, 965, 970, 994, 1014, 1020, 1046, 1124, 1158, 1169, 1177, 1201, 1211, 1224, 1288, 1299, 1317, 1324, 1336, 1356, 1377, 1394, 1405, 1423, 1430, 1463, 1495, 1498, 1509, 1516, 1522, 1651, 1694, 1707, 2984, 3009, 3029, 3031, 3037, 3057, 3101, 3107, 3129, 3138, 3140, 3155, 3179, 3212, 3234, 3497, 3588
Zero-point energy: 156.4 kcal/mol
Entropy at 298.15 K (vibrations below 60 cm^-1 counted as 60): 480.4 J/(mol K)
Rotational constants (GHz): 1.667, 0.553, 0.480

C=C[C@H](O/C=C/CN)c1ccc([N+](=O)[O-])cc1, C12H14N2O3

Vibrational wavenumbers, cm⁻¹: 24, 30, 55, 58, 67, 87, 113, 152, 185, 201, 213, 233, 269, 275, 327, 354, 368, 391, 416, 492, 518, 528, 549, 634, 645, 684, 701, 722, 768, 791, 835, 852, 859, 870, 883, 948, 950, 964, 978, 985, 1000, 1007, 1012, 1033, 1036, 1120, 1133, 1134, 1171, 1184, 1193, 1211, 1224, 1298, 1311, 1314, 1324, 1336, 1340, 1359, 1364, 1387, 1431, 1445, 1463, 1515, 1532, 1585, 1648, 1656, 1656, 1696, 1712, 2979, 3025, 3047, 3147, 3170, 3179, 3187, 3205, 3226, 3234, 3234, 3242, 3505, 3595
Zero-point energy: 155.5 kcal/mol
Entropy at 298.15 K (vibrations below 60 cm^-1 counted as 60): 549.7 J/(mol K)
Rotational constants (GHz): 0.591, 0.268, 0.208

C=C[C@H](O/C=C/CN)c1ccncc1, C11H14N2O

Vibrational wavenumbers, cm⁻¹: 30, 39, 67, 71, 110, 138, 148, 200, 232, 263, 299, 315, 326, 382, 399, 470, 532, 564, 581, 673, 677, 690, 759, 813, 823, 854, 874, 887, 930, 951, 964, 977, 980, 1002, 1005, 1008, 1017, 1050, 1088, 1102, 1136, 1162, 1172, 1219, 1230, 1241, 1257, 1291, 1311, 1323, 1326, 1358, 1376, 1384, 1430, 1445, 1448, 1515, 1529, 1615, 1646, 1654, 1692, 1712, 2986, 3004, 3060, 3159, 3168, 3172, 3174, 3185, 3190, 3200, 3204, 3259, 3500, 3590
Zero-point energy: 146.7 kcal/mol
Entropy at 298.15 K (vibrations below 60 cm^-1 counted as 60): 492.1 J/(mol K)
Rotational constants (GHz): 0.773, 0.502, 0.357

C=C[C@H](O/C=C\CN)c1ccncc1, C11H14N2O

Vibrational wavenumbers, cm⁻¹: 17, 41, 54, 74, 84, 128, 146, 203, 256, 269, 280, 306, 339, 382, 391, 527, 550, 571, 600, 655, 676, 709, 762, 786, 830, 864, 870, 889, 912, 946, 955, 972, 981, 1001, 1006, 1008, 1019, 1038, 1088, 1089, 1102, 1116, 1155, 1208, 1229, 1240, 1253, 1277, 1308, 1324, 1352, 1362, 1380, 1392, 1437, 1445, 1449, 1500, 1528, 1615, 1645, 1663, 1694, 1713, 2985, 3060, 3114, 3136, 3159, 3170, 3172, 3175, 3177, 3187, 3198, 3258, 3487, 3572
Zero-point energy: 146.5 kcal/mol
Entropy at 298.15 K (vibrations below 60 cm^-1 counted as 60): 493.0 J/(mol K)
Rotational constants (GHz): 0.739, 0.634, 0.430